Computed geometry and vibrations of COC/C=C/C=C/C=C\C(=O)OC, C10H14O3 (isolated molecules, Å, at the energy minimum)

27
C10H14O3
C -3.2178 -3.4048 1.5225
O -2.7929 -4.2654 0.4873
C -2.2302 -3.5581 -0.6024
C -0.9035 -2.9541 -0.2685
C -0.6283 -1.6459 -0.3758
C 0.6583 -1.0686 -0.0549
C 0.9310 0.2490 -0.1573
C 2.2321 0.7713 0.1889
C 2.6425 2.0543 0.1413
C 1.8090 3.1895 -0.2896
O 0.6518 3.1568 -0.6390
O 2.5252 4.3298 -0.2464
C 1.8010 5.4957 -0.6474
H -2.3866 -2.8346 1.9440
H -3.9749 -2.7024 1.1598
H -3.6520 -4.0315 2.2954
H -2.9193 -2.7782 -0.9482
H -2.1213 -4.2957 -1.3972
H -0.1395 -3.6379 0.0878
H -1.4012 -0.9660 -0.7207
H 1.4321 -1.7474 0.2907
H 0.1756 0.9418 -0.4992
H 2.9568 0.0385 0.5277
H 3.6522 2.3040 0.4314
H 0.9444 5.6512 0.0033
H 2.5025 6.3172 -0.5617
H 1.4531 5.3915 -1.6718

Vibrational wavenumbers, cm⁻¹: 22, 38, 56, 60, 98, 116, 146, 156, 173, 197, 233, 243, 270, 296, 354, 378, 424, 446, 486, 553, 611, 713, 763, 819, 841, 904, 916, 949, 970, 990, 1002, 1040, 1043, 1090, 1120, 1151, 1182, 1186, 1188, 1211, 1217, 1230, 1248, 1267, 1305, 1317, 1326, 1346, 1395, 1452, 1477, 1482, 1495, 1496, 1499, 1508, 1518, 1628, 1671, 1694, 1767, 2996, 3000, 3063, 3065, 3087, 3138, 3144, 3145, 3146, 3148, 3151, 3180, 3209, 3210
Zero-point energy: 589 kJ/mol
Entropy at 298.15 K (vibrations below 60 cm^-1 counted as 60): 515.2 J/(mol K)
Rotational constants (GHz): 2.402, 0.197, 0.189